Bond strengths (calculated, isolated molecules, 298.15 K, from a machine-learned potential, ±0.5 kcal/mol)

CCC(=O)C=CCC(C)=O

bond	radicals formed	bond dissociation enthalpy (kcal/mol)
C-C	[CH2]C=CC(=O)CC + C[C]=O (acetyl radical)	65.8
C-H	CCC(=O)C=C[CH]C(C)=O + [H] (hydrogen atom)	79.7
C-C	[CH2]C (ethyl radical) + CC(=O)CC=C[C]=O	83.8
C-C	[CH3] (methyl radical) + [CH2]C(=O)C=CCC(C)=O	84.9
C-C	CCC(=O)C=CC[C]=O + [CH3] (methyl radical)	85.1
C-H	C[CH]C(=O)C=CCC(C)=O + [H] (hydrogen atom)	91.0
C-C	[CH]=CC(=O)CC + [CH2]C(C)=O	95.2
C-H	[CH2]C(=O)CC=CC(=O)CC + [H] (hydrogen atom)	96.5
C-C	CC[C]=O + [CH]=CCC(C)=O	96.6
C-H	[CH2]CC(=O)C=CCC(C)=O + [H] (hydrogen atom)	101.8
C-H	CCC(=O)C=[C]CC(C)=O + [H] (hydrogen atom)	107.8
C-H	CCC(=O)[C]=CCC(C)=O + [H] (hydrogen atom)	109.5

CC(C)(Cc1ccccc1)C1CC1

bond	radicals formed	bond dissociation enthalpy (kcal/mol)
C-C	C[C](C)C1CC1 + [CH2]c1ccccc1 (benzyl radical)	73.0
C-C	[CH3] (methyl radical) + C[C](Cc1ccccc1)C1CC1	85.0
C-H	CC(C)([CH]c1ccccc1)C1CC1 + [H] (hydrogen atom)	91.2
C-C	C[C](C)Cc1ccccc1 + [CH]1CC1	95.0
C-H	[CH2]C(C)(Cc1ccccc1)C1CC1 + [H] (hydrogen atom)	101.8
C-C	[CH2]C(C)(C)C1CC1 + [c]1ccccc1 (phenyl radical)	103.9
C-H	CC(C)(Cc1ccccc1)[C]1CC1 + [H] (hydrogen atom)	105.5
C-H	CC(C)(Cc1ccccc1)C1[CH]C1 + [H] (hydrogen atom)	108.2
C-H	CC(C)(Cc1[c]cccc1)C1CC1 + [H] (hydrogen atom)	112.3
C-H	CC(C)(Cc1c[c]ccc1)C1CC1 + [H] (hydrogen atom)	112.4
C-H	CC(C)(Cc1cc[c]cc1)C1CC1 + [H] (hydrogen atom)	112.8

CC(=O)OCNc1cccc(C(N)=O)c1

bond	radicals formed	bond dissociation enthalpy (kcal/mol)
C-N	[CH2]OC(C)=O + [NH]c1cccc(C(N)=O)c1	78.9
C-O	CC([O])=O + [CH2]Nc1cccc(C(N)=O)c1	85.3
N-H	CC(=O)OC[N]c1cccc(C(N)=O)c1 + [H] (hydrogen atom)	93.8
C-C	[CH3] (methyl radical) + NC(=O)c1cccc(NCO[C]=O)c1	94.3
C-H	CC(=O)O[CH]Nc1cccc(C(N)=O)c1 + [H] (hydrogen atom)	97.7
C-N	CC(=O)OCNc1cccc([C]=O)c1 + [NH2] (amino radical)	98.2
C-H	[CH2]C(=O)OCNc1cccc(C(N)=O)c1 + [H] (hydrogen atom)	98.9
C-C	CC(=O)OCNc1c[c]ccc1 + N[C]=O	100.9
C-O	C[C]=O (acetyl radical) + NC(=O)c1cccc(NC[O])c1	102.1
C-N	CC(=O)OC[NH] + NC(=O)c1c[c]ccc1	105.1
C-H	CC(=O)OCNc1[c]c(C(N)=O)ccc1 + [H] (hydrogen atom)	110.4
N-H	CC(=O)OCNc1cccc(C([NH])=O)c1 + [H] (hydrogen atom)	110.6
C-H	CC(=O)OCNc1cc[c]c(C(N)=O)c1 + [H] (hydrogen atom)	112.0
C-H	CC(=O)OCNc1c[c]cc(C(N)=O)c1 + [H] (hydrogen atom)	112.7
C-H	CC(=O)OCNc1[c]ccc(C(N)=O)c1 + [H] (hydrogen atom)	113.3

NC(=O)C1COC(C2CC2)C1

bond	radicals formed	bond dissociation enthalpy (kcal/mol)
C-C	N[C]=O + [CH]1COC(C2CC2)C1	86.4
C-H	NC(=O)C1CO[C](C2CC2)C1 + [H] (hydrogen atom)	92.6
C-H	NC(=O)[C]1COC(C2CC2)C1 + [H] (hydrogen atom)	93.4
C-H	NC(=O)C1[CH]OC(C2CC2)C1 + [H] (hydrogen atom)	94.5
C-C	NC(=O)C1C[CH]OC1 + [CH]1CC1	95.8
C-H	NC(=O)C1[CH]C(C2CC2)OC1 + [H] (hydrogen atom)	98.2
C-N	[NH2] (amino radical) + O=[C]C1COC(C2CC2)C1	100.5
C-H	NC(=O)C1COC([C]2CC2)C1 + [H] (hydrogen atom)	107.4
C-H	NC(=O)C1COC(C2[CH]C2)C1 + [H] (hydrogen atom)	109.4
N-H	[NH]C(=O)C1COC(C2CC2)C1 + [H] (hydrogen atom)	113.8